Computed vibrations (isolated molecules, harmonic):

**C[Si](C)(C)CC(=O)[C@H](O)CC#N, C8H15NO2Si**

Frequencies (harmonic, cm-1): 20, 35, 65, 83, 116, 143, 148, 161, 166, 178, 206, 213, 226, 233, 262, 318, 368, 387, 437, 490, 534, 574, 639, 676, 683, 699, 708, 718, 738, 770, 793, 840, 870, 875, 890, 955, 977, 1060, 1078, 1126, 1146, 1203, 1239, 1283, 1294, 1295, 1302, 1330, 1373, 1452, 1457, 1460, 1461, 1466, 1470, 1474, 1477, 1478, 1737, 2296, 3024, 3030, 3031, 3053, 3061, 3072, 3107, 3109, 3113, 3114, 3117, 3120, 3125, 3131, 3674
Zero-point energy: 137.3 kcal/mol
Entropy at 298.15 K (vibrations below 60 cm^-1 counted as 60): 526.2 J/(mol K)
Rotational constants (GHz): 1.062, 0.540, 0.437

**CN(C)[C@H]1C[C@H]2C[C@H](Oc3cccc4ncoc34)[C@H]21, C15H18N2O2**

Frequencies (harmonic, cm-1): 31, 37, 51, 100, 125, 140, 170, 215, 226, 254, 255, 276, 302, 315, 343, 374, 388, 395, 476, 496, 527, 548, 559, 595, 640, 642, 656, 716, 729, 756, 801, 806, 830, 855, 876, 880, 908, 916, 928, 932, 971, 982, 986, 1009, 1049, 1062, 1070, 1080, 1090, 1102, 1108, 1122, 1128, 1144, 1155, 1173, 1180, 1207, 1222, 1227, 1239, 1247, 1260, 1281, 1287, 1296, 1316, 1319, 1321, 1329, 1335, 1384, 1389, 1410, 1442, 1470, 1472, 1484, 1491, 1495, 1503, 1508, 1519, 1539, 1566, 1650, 1674, 2917, 2942, 2950, 3057, 3062, 3072, 3077, 3082, 3113, 3121, 3126, 3127, 3131, 3135, 3187, 3203, 3222, 3276
Zero-point energy: 194.7 kcal/mol
Entropy at 298.15 K (vibrations below 60 cm^-1 counted as 60): 526.6 J/(mol K)
Rotational constants (GHz): 0.759, 0.237, 0.190

**CN(C)[C@H]1C[C@H]2C[C@@H](Oc3cccc4ncoc34)[C@H]21, C15H18N2O2**

Frequencies (harmonic, cm-1): 36, 40, 60, 90, 115, 139, 175, 221, 228, 250, 262, 281, 297, 304, 340, 357, 375, 419, 469, 487, 546, 557, 570, 586, 603, 644, 680, 691, 744, 748, 762, 800, 813, 852, 873, 874, 889, 905, 917, 930, 977, 979, 984, 1020, 1045, 1060, 1069, 1071, 1097, 1102, 1115, 1121, 1128, 1133, 1152, 1168, 1179, 1202, 1210, 1223, 1246, 1252, 1270, 1278, 1289, 1301, 1310, 1320, 1328, 1335, 1343, 1374, 1384, 1400, 1439, 1461, 1469, 1477, 1490, 1493, 1500, 1505, 1517, 1531, 1576, 1656, 1661, 2882, 2926, 2933, 3064, 3065, 3078, 3078, 3090, 3108, 3121, 3126, 3127, 3129, 3136, 3191, 3208, 3224, 3274
Zero-point energy: 194.3 kcal/mol
Entropy at 298.15 K (vibrations below 60 cm^-1 counted as 60): 526.0 J/(mol K)
Rotational constants (GHz): 0.638, 0.327, 0.302